# Conformers, calculated (gas phase, atoms numbered as in the SMILES, hydrogens last, machine-learned potential, ±0.1 kcal/mol)

## CO[C@@H]1Cc2c(n[nH]c2C(F)(F)F)S1

conformer,shape,ΔE (kcal/mol)
1,C1-O2-C3-C4 -173°; N8-C9-C10-F11 -11°,0.00
2,C1-O2-C3-C4 60°; N8-C9-C10-F11 114°,0.85
3,C1-O2-C3-C4 -172°; N8-C9-C10-F11 117°,1.81
4,C1-O2-C3-C4 -82°; N8-C9-C10-F11 112°,3.39
5,C1-O2-C3-C4 -76°; N8-C9-C10-F11 115°,4.46

## Cc1ccc([C@@H]2CC[C@@H](CC#N)C2)cc1

conformer,shape,ΔE (kcal/mol)
1,C4-C5-C6-C7 56°; C8-C9-C10-C11 64°,0.00
2,C4-C5-C6-C7 64°; C8-C9-C10-C11 61°,0.28
3,C4-C5-C6-C7 -175°; C8-C9-C10-C11 64°,0.62
4,C4-C5-C6-C7 71°; C8-C9-C10-C11 -180°,0.78
5,C4-C5-C6-C7 52°; C8-C9-C10-C11 -64°,1.04

## Cc1ccc([C@@H]2CC[C@H](CC#N)C2)cc1

conformer,shape,ΔE (kcal/mol)
1,C4-C5-C6-C7 -123°; C8-C9-C10-C11 -56°,0.00
2,C4-C5-C6-C7 60°; C8-C9-C10-C11 -61°,0.36
3,C4-C5-C6-C7 56°; C8-C9-C10-C11 -59°,0.60
4,C4-C5-C6-C7 -128°; C8-C9-C10-C11 63°,0.79
5,C4-C5-C6-C7 59°; C8-C9-C10-C11 -180°,0.82

## FC(F)(F)c1ccc(CSCC2CCC2)cc1

conformer,shape,ΔE (kcal/mol)
1,F1-C2-C5-C6 153°; C7-C8-C9-S10 112°; C8-C9-S10-C11 -59°; C9-S10-C11-C12 -69°; S10-C11-C12-C13 -64°,0.00
2,F1-C2-C5-C6 -29°; C7-C8-C9-S10 -111°; C8-C9-S10-C11 60°; C9-S10-C11-C12 -178°; S10-C11-C12-C13 171°,0.56
3,F1-C2-C5-C6 36°; C7-C8-C9-S10 -62°; C8-C9-S10-C11 -63°; C9-S10-C11-C12 -83°; S10-C11-C12-C13 74°,0.57
4,F1-C2-C5-C6 -32°; C7-C8-C9-S10 109°; C8-C9-S10-C11 -63°; C9-S10-C11-C12 180°; S10-C11-C12-C13 -171°,0.59
5,F1-C2-C5-C6 54°; C7-C8-C9-S10 69°; C8-C9-S10-C11 62°; C9-S10-C11-C12 173°; S10-C11-C12-C13 -173°,0.69